Conformers, calculated (isolated molecules, atoms numbered as in the SMILES, hydrogens last, from a machine-learned potential, ±0.004 eV)

O[C@H](c1cn[nH]n1)[C@H]1CCO[C@H](/N=C\c2nnc3c(n2)CCN3)S1

| conformer | shape | ΔE (eV) |
| --- | --- | --- |
| 1 | H25-O1-C2-C3 160°; O1-C2-C3-C4 -36°; O1-C2-C8-C9 178°; O11-C12-N13-C14 161°; N13-C14-C15-N16 174°; C2 on C8 equatorial; N13 on C12 axial | 0.000 |
| 2 | H25-O1-C2-C3 163°; O1-C2-C3-C4 -35°; O1-C2-C8-C9 176°; O11-C12-N13-C14 159°; N13-C14-C15-N16 177°; C2 on C8 equatorial; N13 on C12 axial | 0.000 |
| 3 | H25-O1-C2-C3 164°; O1-C2-C3-C4 -39°; O1-C2-C8-C9 177°; O11-C12-N13-C14 161°; N13-C14-C15-N16 -7°; C2 on C8 equatorial; N13 on C12 axial | 0.015 |
| 4 | H25-O1-C2-C3 0°; O1-C2-C3-C4 177°; O1-C2-C8-C9 72°; O11-C12-N13-C14 160°; N13-C14-C15-N16 -5°; C2 on C8 equatorial; N13 on C12 axial; hydrogen bond O1-H···N7 2.05 Å | 0.019 |
| 5 | H25-O1-C2-C3 31°; O1-C2-C3-C4 169°; O1-C2-C8-C9 -55°; O11-C12-N13-C14 162°; N13-C14-C15-N16 172°; C2 on C8 equatorial; N13 on C12 axial; hydrogen bond O1-H···N7 2.21 Å | 0.035 |

O[C@H](c1cn[nH]n1)[C@H]1CCO[C@@H](/N=C\c2nnc3c(n2)CCN3)S1

| conformer | shape | ΔE (eV) |
| --- | --- | --- |
| 1 | H25-O1-C2-C3 84°; O1-C2-C3-C4 -5°; O1-C2-C8-C9 -54°; O11-C12-N13-C14 -144°; N13-C14-C15-N16 172°; C2 on C8 axial; N13 on C12 axial; hydrogen bond O1-H···N13 1.87 Å | 0.000 |
| 2 | H25-O1-C2-C3 84°; O1-C2-C3-C4 -3°; O1-C2-C8-C9 -53°; O11-C12-N13-C14 -147°; N13-C14-C15-N16 -7°; C2 on C8 axial; N13 on C12 axial; hydrogen bond O1-H···N13 1.87 Å | 0.012 |
| 3 | H25-O1-C2-C3 94°; O1-C2-C3-C4 -13°; O1-C2-C8-C9 -47°; O11-C12-N13-C14 -168°; N13-C14-C15-N16 -178°; hydrogen bond O1-H···O11 1.93 Å | 0.173 |
| 4 | H25-O1-C2-C3 27°; O1-C2-C3-C4 137°; O1-C2-C8-C9 62°; O11-C12-N13-C14 -170°; N13-C14-C15-N16 -159°; C2 on C8 axial; N13 on C12 axial; hydrogen bond O1-H···N7 2.28 Å | 0.175 |
| 5 | H25-O1-C2-C3 177°; O1-C2-C3-C4 -23°; O1-C2-C8-C9 -179°; O11-C12-N13-C14 -162°; N13-C14-C15-N16 5° | 0.236 |